Reaction enthalpies from bond strengths, calculated (gas phase, 298.15 K, bond dissociation enthalpies in kcal/mol, ±0.5 kcal/mol)

C=CCCC=CC#CC + chlorine, ClCl → C=CCCC=CC#CCCl + hydrogen chloride, Cl; broken C-H in C=CCCC=CC#CC 87.4, Cl-Cl in chlorine, ClCl 57.8; formed C-Cl in C=CCCC=CC#CCCl 66.7, H-Cl in hydrogen chloride, Cl 103.0; ΔH 145.2 - 169.7 = -24.5 kcal/mol

C=CCCCl + chlorine, ClCl → ClC=CCCCl + hydrogen chloride, Cl; broken C-H in C=CCCCl 110.9, Cl-Cl in chlorine, ClCl 57.8; formed C-Cl in ClC=CCCCl 95.3, H-Cl in hydrogen chloride, Cl 103.0; ΔH 168.7 - 198.3 = -29.6 kcal/mol

C=CCOc1ccccc1 + hydrogen chloride, Cl → C=CCCl + phenol, Oc1ccccc1; broken C-O in C=CCOc1ccccc1 51.5, Cl-H in hydrogen chloride, Cl 103.0; formed C-Cl in C=CCCl 69.4, O-H in phenol, Oc1ccccc1 87.6; ΔH 154.5 - 157.0 = -2.5 kcal/mol